Calculated acidities (isolated molecules, 298.15 K, machine-learned potential, ±0.02 eV):

**O=C(OCCl)C(O)CO**

ion formed,atom,deprotonation enthalpy (eV)
O=C(OCCl)[C-](O)CO,C,15.337
O=C(OCCl)C([O-])CO,O,15.343
O=C(OCCl)C(O)C[O-],O,15.385

**CCCNC(=O)CO[N+](=O)[O-]**

ion formed,atom,deprotonation enthalpy (eV)
CCC[N-]C(=O)CO[N+](=O)[O-],N,15.057

**Nc1ccc2ccc(C=O)nc2c1**

ion formed,atom,deprotonation enthalpy (eV)
[NH-]c1ccc2ccc(C=O)nc2c1,N,15.168